Enthalpies of isomers (calculated, isolated molecules, 298.15 K)

C6H12O4Si (±0.5 kcal/mol)

isomer,ΔH relative to the lowest isomer listed (kcal/mol)
CC(=O)O[C@@H]([SiH3])CCC(=O)O,0.0
COC(=O)C[C@@H]([SiH3])OC(C)=O,12.2

C5H8O3S (±0.19 kcal/mol)

isomer,ΔH relative to the lowest isomer listed (kcal/mol)
CO[C@@H](O)/C=C\C(=O)S,1.1
CO[C@@H](O)/C=C/C(=O)S,0.0

C15H25N5S (±0.3 kcal/mol)

isomer,ΔH relative to the lowest isomer listed (kcal/mol)
CN(CN[C@@]12CCCC[C@@H]1c1n[nH]nc1SCC2)C1CC1,6.1
CN(CN[C@@]12CCCC[C@H]1c1n[nH]nc1SCC2)C1CC1,0.0

C7H13NO3 (±0.2 kcal/mol)

isomer,ΔH relative to the lowest isomer listed (kcal/mol)
CN(C)[C@@H]1C[C@@H](C(=O)O)CO1,2.1
CN(C)[C@@H]1C[C@H](C(=O)O)CO1,0.0